# Calculated conformers (isolated molecules, atoms numbered as in the SMILES, hydrogens last, from a machine-learned potential, ±0.1 kcal/mol)

## C#C[C@H]1C[C@@H](C)C[C@H](OCC)CCN1

conformer,shape,energy above the lowest (kcal/mol)
1,C7-C8-O9-C10 66°; C8-O9-C10-C11 168°,0.00
2,C7-C8-O9-C10 149°; C8-O9-C10-C11 -84°,0.67
3,C7-C8-O9-C10 83°; C8-O9-C10-C11 -177°,0.80
4,C7-C8-O9-C10 86°; C8-O9-C10-C11 84°,1.41

## CN(C)[C@]1(C(F)F)CSCS[C@@]1(Cl)CN

conformer,shape,energy above the lowest (kcal/mol)
1,C1-N2-C4-C5 -29°; N2-C4-C5-F6 174°; S11-C12-C14-N15 69°; C12-C14-N15-H29 -60°; N2 on C4 equatorial; C5 on C4 axial; Cl13 on C12 axial; C14 on C12 equatorial,0.00
2,C1-N2-C4-C5 -38°; N2-C4-C5-F6 -50°; S11-C12-C14-N15 -158°; C12-C14-N15-H29 59°; N2 on C4 equatorial; C5 on C4 axial; Cl13 on C12 axial; C14 on C12 equatorial,0.35
3,C1-N2-C4-C5 71°; N2-C4-C5-F6 -62°; S11-C12-C14-N15 -57°; C12-C14-N15-H29 50°; N2 on C4 axial; C5 on C4 equatorial; Cl13 on C12 equatorial; C14 on C12 axial,0.38
4,C1-N2-C4-C5 -178°; N2-C4-C5-F6 -160°; S11-C12-C14-N15 -53°; C12-C14-N15-H29 -65°,3.07
5,C1-N2-C4-C5 -174°; N2-C4-C5-F6 -158°; S11-C12-C14-N15 -51°; C12-C14-N15-H29 51°; N2 on C4 axial; C5 on C4 equatorial; Cl13 on C12 equatorial; C14 on C12 axial,3.42

## O=C[C@H](O)/C=C/C(=O)CO

conformer,shape,energy above the lowest (kcal/mol)
1,O1-C2-C3-O4 -2°; C2-C3-O4-H13 4°; C2-C3-C5-C6 120°; C5-C6-C7-O8 1°; C6-C7-C9-O10 -180°; hydrogen bond O4-H···O1 2.04 Å; hydrogen bond O10-H···O8 2.03 Å,0.00
2,O1-C2-C3-O4 0°; C2-C3-O4-H13 2°; C2-C3-C5-C6 -102°; C5-C6-C7-O8 -180°; C6-C7-C9-O10 179°; hydrogen bond O4-H···O1 2.04 Å; hydrogen bond O10-H···O8 2.00 Å,1.35
3,O1-C2-C3-O4 0°; C2-C3-O4-H13 2°; C2-C3-C5-C6 -104°; C5-C6-C7-O8 -3°; C6-C7-C9-O10 180°; hydrogen bond O4-H···O1 2.04 Å; hydrogen bond O10-H···O8 2.03 Å,1.49
4,O1-C2-C3-O4 -149°; C2-C3-O4-H13 75°; C2-C3-C5-C6 116°; C5-C6-C7-O8 1°; C6-C7-C9-O10 180°; hydrogen bond O10-H···O8 2.03 Å,3.49

## OCC[C@H]1NCCC[C@H](O[C@H](O)c2cccc3cccnc23)N1

conformer,shape,energy above the lowest (kcal/mol)
1,H24-O1-C2-C3 46°; O1-C2-C3-C4 -69°; C2-C3-C4-N5 59°; C8-C9-O10-C11 93°; C9-O10-C11-O12 -66°; hydrogen bond O1-H···N5 1.95 Å; hydrogen bond O12-H···N21 1.93 Å,0.00
2,H24-O1-C2-C3 69°; O1-C2-C3-C4 78°; C2-C3-C4-N5 175°; C8-C9-O10-C11 152°; C9-O10-C11-O12 -70°; hydrogen bond O12-H···N21 1.95 Å; hydrogen bond N23-H···O1 2.14 Å,0.41
3,H24-O1-C2-C3 45°; O1-C2-C3-C4 -69°; C2-C3-C4-N5 60°; C8-C9-O10-C11 102°; C9-O10-C11-O12 -66°; hydrogen bond O1-H···N5 1.95 Å; hydrogen bond O12-H···N21 2.02 Å,1.06
4,H24-O1-C2-C3 58°; O1-C2-C3-C4 -176°; C2-C3-C4-N5 173°; C8-C9-O10-C11 163°; C9-O10-C11-O12 -66°; hydrogen bond O12-H···N21 1.93 Å,2.75
5,H24-O1-C2-C3 -66°; O1-C2-C3-C4 40°; C2-C3-C4-N5 39°; C8-C9-O10-C11 164°; C9-O10-C11-O12 -67°; hydrogen bond O1-H···N5 2.12 Å,4.72

## OCC[C@H]1NCCC[C@H](O[C@@H](O)c2cccc3cccnc23)N1

conformer,shape,energy above the lowest (kcal/mol)
1,H24-O1-C2-C3 166°; O1-C2-C3-C4 166°; C2-C3-C4-N5 61°; C8-C9-O10-C11 154°; C9-O10-C11-O12 53°; hydrogen bond O12-H···N21 1.89 Å; hydrogen bond N23-H···O12 2.24 Å,0.00
2,H24-O1-C2-C3 -45°; O1-C2-C3-C4 77°; C2-C3-C4-N5 -43°; C8-C9-O10-C11 150°; C9-O10-C11-O12 60°; hydrogen bond O1-H···N5 2.01 Å; hydrogen bond O12-H···N21 1.88 Å; hydrogen bond N23-H···O12 2.26 Å,0.22
3,H24-O1-C2-C3 -58°; O1-C2-C3-C4 -52°; C2-C3-C4-N5 -177°; C8-C9-O10-C11 152°; C9-O10-C11-O12 67°; hydrogen bond O12-H···O1 1.96 Å,2.21
4,H24-O1-C2-C3 -144°; O1-C2-C3-C4 -53°; C2-C3-C4-N5 -179°; C8-C9-O10-C11 155°; C9-O10-C11-O12 68°; hydrogen bond O12-H···O1 1.93 Å,2.63
5,H24-O1-C2-C3 73°; O1-C2-C3-C4 70°; C2-C3-C4-N5 169°; C8-C9-O10-C11 163°; C9-O10-C11-O12 97°; hydrogen bond O12-H···O1 1.93 Å; hydrogen bond N23-H···O1 2.11 Å,4.26

## C[Si](C)(C)[C@H]1NC[C@H](O)[C@@H]2CC[C@]3(C(N)=O)COCC[C@@]213

conformer,shape,energy above the lowest (kcal/mol)
1,C1-Si2-C5-N6 137°; C7-C8-O9-H36 -40°; C12-C13-C14-N15 23°; C13-C14-N15-H42 -177°; Si2 on C5 axial; O9 on C8 axial; C11 on C10 equatorial; C20 on C21 axial; C13 on C21 equatorial; C12 on C13 axial; C14 on C13 equatorial; C5 on C21 axial; C10 on C21 equatorial,0.00
2,C1-Si2-C5-N6 -59°; C7-C8-O9-H36 -37°; C12-C13-C14-N15 -78°; C13-C14-N15-H42 169°; Si2 on C5 axial; O9 on C8 axial; C11 on C10 equatorial; C20 on C21 axial; C13 on C21 equatorial; C12 on C13 axial; C14 on C13 equatorial; C5 on C21 axial; C10 on C21 equatorial,1.09
3,C1-Si2-C5-N6 -61°; C7-C8-O9-H36 178°; C12-C13-C14-N15 -89°; C13-C14-N15-H42 4°; Si2 on C5 axial; O9 on C8 axial; C11 on C10 equatorial; C20 on C21 axial; C13 on C21 equatorial; C12 on C13 axial; C14 on C13 equatorial; C5 on C21 axial; C10 on C21 equatorial,3.90
4,C1-Si2-C5-N6 44°; C7-C8-O9-H36 175°; C12-C13-C14-N15 -78°; C13-C14-N15-H42 172°; hydrogen bond N6-H···O16 2.28 Å,5.02